Calculated forces (eV/Å, ±0.009) and positions (Å), a distorted molecule. Atoms in the order of the SMILES, hydrogens last

O=[N+]([O-])C[C@@H]([SiH3])Br

Energy above the relaxed shape: 1.999 eV

Forces:
O1 2.309 -4.202 -9.917
N2 -10.189 5.833 10.862
O3 4.448 -1.150 -1.148
C4 2.617 -0.250 -0.032
C5 0.884 -0.148 0.494
Si6 0.060 -0.091 -0.023
Br7 -0.006 0.014 -0.016
H8 0.321 0.094 0.202
H9 -0.492 -0.102 -0.410
H10 0.057 -0.012 -0.011
H11 0.021 0.005 0.016
H12 -0.016 0.002 -0.010
H13 -0.010 0.007 -0.008

Positions:
O1 -1.733 -0.003 -2.066
N2 -1.697 0.386 -1.043
O3 -2.981 0.806 -0.484
C4 -0.696 0.644 -0.082
C5 0.251 -0.521 -0.176
Si6 1.836 -0.274 0.816
Br7 -0.614 -2.129 0.523
H8 -0.222 1.551 -0.462
H9 -1.072 0.812 0.922
H10 0.462 -0.742 -1.219
H11 2.676 -1.470 0.666
H12 1.473 -0.050 2.226
H13 2.530 0.917 0.285